Geometry, computed (isolated molecules, Å, at the energy minimum)

31
C10H18O3
O -0.5630 -0.2838 -1.7977
C -0.2202 1.9154 1.5529
H -0.8304 2.8032 1.7475
H -2.9095 1.7956 0.7635
H -0.7973 -4.4165 -1.2474
C 0.5573 -2.8939 -1.9356
C 1.8704 3.0203 2.4412
C -0.7504 -3.6625 -2.0340
C 1.8047 2.2151 0.1017
H -0.7867 1.5899 -0.5020
C 1.1909 2.3615 1.2772
H 0.3039 -2.5838 0.2033
O -0.2093 -0.1629 0.4180
H 2.8684 3.3626 2.1765
O -1.8935 -2.8453 -1.8505
H -2.4821 0.3671 1.7179
H 1.2919 3.8772 2.7917
H 0.6755 -2.2498 -2.8083
H -0.2375 1.3334 2.4797
H 1.9533 2.3277 3.2808
H 1.6892 -1.7613 -0.4778
H -0.7967 -4.1824 -2.9955
H -1.7391 -2.0147 -2.3106
C -0.8980 1.1099 0.4679
C 0.6538 -2.0449 -0.6775
C -2.3622 0.8539 0.7508
H 2.8150 2.5758 -0.0356
H 1.3326 1.7451 -0.7496
C -0.1180 -0.7543 -0.7748
H 1.3772 -3.6133 -1.9538
H -2.7900 0.2157 -0.0196

Structure: C=C(C)C[C@H](C)OC(=O)CCCO

29
C9H16O3S
H 0.1681 2.4894 0.0506
H -1.1480 2.8071 -1.0817
H 2.0340 1.0850 -2.0229
H 3.9807 0.2381 -0.6953
H 3.6874 -0.7166 0.7631
C -1.1022 0.3311 -1.9033
C 3.3089 -0.4808 -0.2291
C 1.3379 0.4038 -1.5252
H -2.0901 0.7725 -1.8940
O -2.9016 -2.9809 1.4321
C 0.1837 -0.5017 1.3733
C 1.9153 0.0978 -0.1483
O 0.0564 0.6342 1.7597
H -0.1425 -2.5919 1.7668
H 1.3200 -0.5257 -2.0966
S -2.1474 -1.8869 0.7813
H 1.8949 0.9812 0.4871
H -1.0351 -1.4716 2.8450
C -0.1307 2.4306 -0.9966
C -0.0331 1.0206 -1.4983
C -0.6731 -1.6461 1.8347
H -2.3465 0.4915 0.9643
H 0.5285 3.0877 -1.5670
H 3.3063 -1.3912 -0.8270
O 1.0844 -0.9132 0.4737
H -3.1650 -0.3817 2.3027
H -3.9063 -0.3382 0.6791
H -1.0142 -0.6858 -2.2603
C -2.9705 -0.3579 1.2322

Structure: C=C(C)C[C@H](C)OC(=O)C[S@](C)=O

31
C12H16O2S
C -2.0317 -0.4817 0.5050
O -1.3138 -0.3961 -0.7474
H -0.9525 1.3041 3.4822
C -0.5102 1.5362 2.5112
O -1.3077 1.8610 -0.6776
C -1.0270 -0.7985 1.6067
H 4.4807 0.3408 -1.2251
H -3.7454 -1.3369 -0.4750
H -0.5219 -1.7292 1.3413
H -2.5113 0.4794 0.6806
H 1.5971 -0.7634 0.9725
C 1.2559 0.1417 -2.0919
H -2.5664 -2.5216 0.1031
H -1.5950 -0.9780 2.5243
H -0.6064 0.0955 -3.1477
C -0.0912 0.7141 -2.4130
C -3.0583 -1.5774 0.3336
H 2.4386 1.9126 -1.7838
H 3.8010 -2.1912 -1.3967
C 3.1683 -1.3370 -1.5668
C -0.9665 0.8226 -1.1824
C -0.0150 0.2879 1.8437
C 1.2550 0.1393 1.4618
C 3.4961 -0.0139 -1.4869
H 0.3010 2.2451 2.6619
S 1.5272 -1.5530 -2.0026
H -3.6307 -1.6989 1.2518
C 2.3962 0.8336 -1.7905
H -1.2743 2.0224 1.9038
H 1.9823 0.9242 1.6209
H 0.0259 1.7161 -2.8171

Structure: C=C(C)C[C@H](C)OC(=O)Cc1cccs1

21
C7H12O2
H 1.1917 -0.3502 -3.1714
O -0.0336 -0.0656 0.7126
H 3.0646 1.0608 -3.8213
H -0.5908 1.4700 2.7303
C 1.5520 -0.2921 -1.0005
H -1.8130 0.9604 0.6224
H -2.2677 -1.3893 0.0120
H 3.5362 1.2731 -2.0475
C -2.1928 -1.1057 1.0588
H 2.2124 0.2302 -0.3097
H 1.7028 -1.3615 -0.8261
H -2.1823 0.7895 3.0934
H -0.7378 -0.2203 3.2288
H -3.1988 -0.9435 1.4445
C 2.8715 0.8379 -2.7823
C -1.2081 0.5774 2.6554
C -1.3746 0.1582 1.2140
H -1.7346 -1.9191 1.6210
O -0.7713 0.2331 -1.3943
C 0.1199 -0.0032 -0.6193
C 1.8542 0.0600 -2.4206

Structure: C=CCC(=O)OC(C)C

24
C8H14O2
H -1.7191 3.0363 -1.9091
H -0.6954 -1.9653 1.6882
H -1.6038 -4.0026 -0.9166
C -1.0580 2.2252 -1.6093
H -0.3460 2.0564 -2.4176
O 1.6138 -1.0142 0.0405
H 1.0294 -3.5859 0.5977
C 0.6250 1.4762 0.1290
H -1.0527 2.7378 0.4894
C -0.3346 2.5606 -0.3141
H 0.6927 2.0417 2.1996
H -0.1931 -5.1863 -0.7689
H 1.9942 2.7209 1.2134
H -1.6576 1.3242 -1.4958
C 1.3873 1.8328 1.3863
H 1.3196 1.2296 -0.6747
O -0.1845 0.2995 0.3760
H 2.0460 1.0184 1.6779
H -1.4614 -1.8154 0.1226
H 0.2419 3.4798 -0.4334
C -0.6203 -4.2254 -0.5236
C -0.5083 -2.0123 0.6115
C 0.0397 -3.3490 0.2297
C 0.4452 -0.8830 0.3011

Structure: C=CCC(=O)O[C@H](C)CC

24
C8H13FO2
C 0.3148 -0.2713 -2.9243
H -1.8060 3.9172 3.0062
H -0.0287 -2.6003 1.1097
H 1.8312 -1.3560 -1.8985
C -0.3365 0.2190 0.9546
C 0.0623 -1.4367 -0.6965
C 0.2151 1.4842 1.5670
H 1.1038 1.1865 2.1312
H 0.5604 2.1414 0.7697
H -0.6601 4.0775 1.5662
O -1.3394 -0.3452 1.3057
H 0.4513 0.6865 -2.4253
H 0.5400 -2.3579 -2.5580
H 1.5427 -2.6460 0.2850
C -1.0949 3.4555 2.3376
H 0.8549 -0.2702 -3.8695
H -1.0191 -1.4040 -0.8201
H -1.2303 1.5628 3.2244
F -1.0391 -0.3995 -3.2176
O 0.4665 -0.2139 -0.0341
C -0.7704 2.1706 2.4562
C 0.7506 -1.4178 -2.0464
H 0.1684 -3.5510 -0.3639
C 0.4625 -2.6315 0.1406

Structure: C=CCC(=O)O[C@H](C)CCF